**Bond lengths and angles, computed (gas phase, atoms numbered as in the SMILES, hydrogens last)**

C=CC[SiH2]c1ccc(C(F)(F)F)cc1:

| bond | length (Å) |
| --- | --- |
| C1=C2 | 1.334 |
| C2-C3 | 1.495 |
| C3-Si4 | 1.880 |
| Si4-C5 | 1.866 |
| C5:C6 | 1.400 |
| C6:C7 | 1.389 |
| C7:C8 | 1.391 |
| C8-C9 | 1.500 |
| C9-F10 | 1.338 |
| C9-F11 | 1.342 |
| C9-F12 | 1.336 |
| C8:C13 | 1.390 |
| C13:C14 | 1.390 |
| C14:C5 | 1.400 |

| angle | value (degrees) |
| --- | --- |
| C1-C2-C3 | 124.7 |
| C2-C3-Si4 | 111.2 |
| C3-Si4-C5 | 110.2 |
| Si4-C5-C6 | 120.6 |
| Si4-C5-C14 | 121.2 |
| C6-C5-C14 | 118.1 |
| C5-C6-C7 | 121.2 |
| C6-C7-C8 | 119.5 |
| C7-C8-C9 | 119.3 |
| C7-C8-C13 | 120.5 |
| C9-C8-C13 | 120.1 |
| C8-C9-F10 | 111.8 |
| C8-C9-F11 | 111.6 |
| C8-C9-F12 | 112.2 |

C=CC[SiH2]c1ccc(Cl)cc1:

| bond | length (Å) |
| --- | --- |
| C1=C2 | 1.334 |
| C2-C3 | 1.495 |
| C3-Si4 | 1.881 |
| Si4-C5 | 1.863 |
| C5:C6 | 1.401 |
| C6:C7 | 1.389 |
| C7:C8 | 1.389 |
| C8-Cl9 | 1.731 |
| C8:C10 | 1.387 |
| C10:C11 | 1.390 |
| C11:C5 | 1.400 |

| angle | value (degrees) |
| --- | --- |
| C1-C2-C3 | 124.8 |
| C2-C3-Si4 | 111.5 |
| C3-Si4-C5 | 111.1 |
| Si4-C5-C6 | 121.5 |
| Si4-C5-C11 | 120.7 |
| C6-C5-C11 | 117.8 |
| C5-C6-C7 | 121.5 |
| C6-C7-C8 | 119.0 |
| C7-C8-Cl9 | 119.4 |
| C7-C8-C10 | 121.2 |
| Cl9-C8-C10 | 119.4 |
| C8-C10-C11 | 118.9 |
| C10-C11-C5 | 121.6 |